Calculated conformers (isolated molecules, atoms numbered as in the SMILES, hydrogens last, ±0.4 kJ/mol)

O/C=C/C=N\c1ccc(C(F)(F)F)cc1:

conformer,shape,relative energy (kJ/mol)
1,H16-O1-C2-C3 0°; C2-C3-C4-N5 180°; C4-N5-C6-C7 -92°; C8-C9-C10-F11 -30°,0.0
2,H16-O1-C2-C3 0°; C2-C3-C4-N5 -180°; C4-N5-C6-C7 -114°; C8-C9-C10-F11 57°,0.2
3,H16-O1-C2-C3 -180°; C2-C3-C4-N5 -180°; C4-N5-C6-C7 92°; C8-C9-C10-F11 89°,5.4
4,H16-O1-C2-C3 179°; C2-C3-C4-N5 180°; C4-N5-C6-C7 92°; C8-C9-C10-F11 152°,5.4
5,H16-O1-C2-C3 -179°; C2-C3-C4-N5 5°; C4-N5-C6-C7 -95°; C8-C9-C10-F11 -38°,17.2

O/C=C/C=N\c1ccncc1:

conformer,shape,relative energy (kJ/mol)
1,H12-O1-C2-C3 0°; C2-C3-C4-N5 -180°; C4-N5-C6-C7 92°,0.0
2,H12-O1-C2-C3 180°; C2-C3-C4-N5 180°; C4-N5-C6-C7 91°,5.6
3,H12-O1-C2-C3 180°; C2-C3-C4-N5 -179°; C4-N5-C6-C7 -112°,5.8

19
O/C=C/C=N\c1ccncc1 conformer 1, 0.0 kJ/mol
O 3.227 -1.440 -1.845
C 2.186 -0.641 -2.141
C 1.188 -0.290 -1.317
C 0.137 0.587 -1.799
N -0.877 1.013 -1.147
C -1.043 0.620 0.189
C -0.534 1.389 1.234
C -0.769 0.978 2.539
N -1.462 -0.114 2.871
C -1.956 -0.832 1.858
C -1.782 -0.515 0.517
H 3.156 -1.734 -0.932
H 2.234 -0.290 -3.163
H 1.152 -0.651 -0.296
H 0.222 0.919 -2.831
H 0.028 2.288 1.026
H -0.376 1.559 3.363
H -2.521 -1.714 2.133
H -2.211 -1.132 -0.259

19
O/C=C/C=N\c1ccncc1 conformer 2, 5.6 kJ/mol
O -0.412 3.846 0.042
C 0.180 2.935 0.844
C 0.164 1.627 0.560
C 0.819 0.699 1.462
N 0.895 -0.573 1.351
C 0.292 -1.201 0.250
C 1.004 -1.435 -0.923
C 0.376 -2.112 -1.959
N -0.879 -2.568 -1.909
C -1.544 -2.343 -0.772
C -1.015 -1.677 0.324
H -0.300 4.723 0.409
H 0.672 3.314 1.733
H -0.332 1.266 -0.330
H 1.302 1.134 2.335
H 2.026 -1.096 -1.020
H 0.911 -2.297 -2.882
H -2.560 -2.715 -0.736
H -1.600 -1.530 1.221

19
O/C=C/C=N\c1ccncc1 conformer 3, 5.8 kJ/mol
O 2.327 -1.841 2.522
C 1.802 -0.600 2.422
C 1.040 -0.238 1.383
C 0.504 1.109 1.337
N -0.251 1.624 0.441
C -0.696 0.835 -0.630
C -0.248 1.093 -1.924
C -0.751 0.329 -2.967
N -1.661 -0.640 -2.821
C -2.093 -0.862 -1.578
C -1.652 -0.165 -0.461
H 2.843 -1.911 3.326
H 2.027 0.091 3.228
H 0.828 -0.941 0.591
H 0.788 1.767 2.156
H 0.476 1.874 -2.104
H -0.406 0.506 -3.978
H -2.834 -1.644 -1.465
H -2.044 -0.388 0.522

OC/C=C/C=N/Cc1ccccc1:

conformer,shape,relative energy (kJ/mol)
1,H14-O1-C2-C3 -58°; O1-C2-C3-C4 122°; C3-C4-C5-N6 -180°; C5-N6-C7-C8 120°; N6-C7-C8-C9 -128°,0.0
2,H14-O1-C2-C3 59°; O1-C2-C3-C4 -121°; C3-C4-C5-N6 180°; C5-N6-C7-C8 121°; N6-C7-C8-C9 51°,0.1
3,H14-O1-C2-C3 -59°; O1-C2-C3-C4 123°; C3-C4-C5-N6 -180°; C5-N6-C7-C8 -124°; N6-C7-C8-C9 -174°,0.7
4,H14-O1-C2-C3 -64°; O1-C2-C3-C4 -4°; C3-C4-C5-N6 -180°; C5-N6-C7-C8 -123°; N6-C7-C8-C9 147°,0.9
5,H14-O1-C2-C3 -63°; O1-C2-C3-C4 -4°; C3-C4-C5-N6 -180°; C5-N6-C7-C8 -117°; N6-C7-C8-C9 -81°,1.6

OC/C=C/C=N\Cc1ccccc1:

conformer,shape,relative energy (kJ/mol)
1,H14-O1-C2-C3 -64°; O1-C2-C3-C4 -4°; C3-C4-C5-N6 180°; C5-N6-C7-C8 77°; N6-C7-C8-C9 37°,0.0
2,H14-O1-C2-C3 69°; O1-C2-C3-C4 4°; C3-C4-C5-N6 -179°; C5-N6-C7-C8 174°; N6-C7-C8-C9 -162°,2.1
3,H14-O1-C2-C3 66°; O1-C2-C3-C4 6°; C3-C4-C5-N6 -179°; C5-N6-C7-C8 82°; N6-C7-C8-C9 41°,2.8
4,H14-O1-C2-C3 -59°; O1-C2-C3-C4 122°; C3-C4-C5-N6 178°; C5-N6-C7-C8 79°; N6-C7-C8-C9 -148°,3.0
5,H14-O1-C2-C3 -59°; O1-C2-C3-C4 125°; C3-C4-C5-N6 -177°; C5-N6-C7-C8 176°; N6-C7-C8-C9 21°,3.4

OC/C=C\C=N\Cc1ccccc1:

conformer,shape,relative energy (kJ/mol)
1,H14-O1-C2-C3 67°; O1-C2-C3-C4 -72°; C3-C4-C5-N6 25°; C5-N6-C7-C8 117°; N6-C7-C8-C9 50°; hydrogen bond O1-H···N6 1.96 Å,0.0
2,H14-O1-C2-C3 -68°; O1-C2-C3-C4 70°; C3-C4-C5-N6 -20°; C5-N6-C7-C8 124°; N6-C7-C8-C9 59°; hydrogen bond O1-H···N6 1.95 Å,1.6
3,H14-O1-C2-C3 68°; O1-C2-C3-C4 -71°; C3-C4-C5-N6 22°; C5-N6-C7-C8 -123°; N6-C7-C8-C9 122°; hydrogen bond O1-H···N6 1.96 Å,1.6
4,H14-O1-C2-C3 -58°; O1-C2-C3-C4 127°; C3-C4-C5-N6 179°; C5-N6-C7-C8 -119°; N6-C7-C8-C9 23°,10.9

OC/C=C/C=N/F:

conformer,shape,relative energy (kJ/mol)
1,H8-O1-C2-C3 69°; O1-C2-C3-C4 5°; C3-C4-C5-N6 180°,0.0
2,H8-O1-C2-C3 -62°; O1-C2-C3-C4 123°; C3-C4-C5-N6 180°,0.4
3,H8-O1-C2-C3 172°; O1-C2-C3-C4 129°; C3-C4-C5-N6 -179°,3.9
4,H8-O1-C2-C3 72°; O1-C2-C3-C4 120°; C3-C4-C5-N6 -179°,6.0
5,H8-O1-C2-C3 70°; O1-C2-C3-C4 5°; C3-C4-C5-N6 29°,11.1

13
OC/C=C/C=N/F conformer 1, 0.0 kJ/mol
O 1.209 1.511 1.550
C 1.612 1.088 0.267
C 0.636 0.179 -0.411
C -0.562 -0.147 0.084
C -1.457 -1.040 -0.624
N -2.588 -1.315 -0.097
F -3.275 -2.191 -0.959
H 1.228 0.753 2.138
H 1.732 1.995 -0.326
H 2.593 0.602 0.299
H 0.950 -0.226 -1.368
H -0.903 0.259 1.027
H -1.175 -1.467 -1.581

13
OC/C=C/C=N/F conformer 2, 0.4 kJ/mol
O 1.868 1.958 -0.836
C 1.444 0.630 -1.102
C 0.661 0.065 0.037
C -0.587 -0.402 -0.084
C -1.324 -0.929 1.049
N -2.514 -1.352 0.853
F -3.029 -1.808 2.079
H 1.084 2.500 -0.722
H 0.858 0.575 -2.023
H 2.359 0.060 -1.252
H 1.149 0.068 1.006
H -1.093 -0.403 -1.041
H -0.877 -0.964 2.036

13
OC/C=C/C=N/F conformer 3, 3.9 kJ/mol
O -0.669 -0.496 2.612
C 0.083 -1.005 1.519
C -0.371 -0.296 0.289
C 0.458 0.300 -0.572
C -0.028 0.943 -1.777
N 0.823 1.478 -2.566
F 0.128 2.035 -3.656
H -0.483 -1.034 3.383
H -0.094 -2.078 1.401
H 1.155 -0.849 1.665
H -1.440 -0.291 0.109
H 1.527 0.322 -0.402
H -1.089 0.970 -2.005

13
OC/C=C/C=N/F conformer 4, 6.0 kJ/mol
O 1.785 0.589 2.088
C 0.807 1.169 1.236
C 0.477 0.290 0.073
C -0.746 -0.194 -0.168
C -1.025 -1.031 -1.319
N -2.221 -1.443 -1.495
F -2.251 -2.229 -2.661
H 2.634 0.614 1.644
H 1.140 2.148 0.881
H -0.078 1.319 1.850
H 1.291 0.043 -0.603
H -1.575 0.026 0.491
H -0.238 -1.300 -2.016